Calculated reaction energies (isolated molecules, 298.15 K, ±0.6 kcal/mol)

reaction,type,ΔH (kcal/mol),ΔG (kcal/mol)
CC(C)(O)Cc1ccccc1 + C (methane) -> CC(C)(C)O (tert-butanol) + Cc1ccccc1 (toluene),exchange of groups with methane,3.9,0.7
CC(C)(S)CC(=O)O + ClCl (chlorine) -> CC(C)(S)C(Cl)C(=O)O + Cl (hydrogen chloride),chlorination of a saturated carbon,-25.4,-24.7
CC(C)(S)CCN + C (methane) -> CC(C)(C)S + CCN (ethylamine),exchange of groups with methane,1.5,-1.2
CC(C)(S)CCO -> CC(C)(S)CC=O + [H][H] (hydrogen),loss of hydrogen from the alcohol,17.9,9.0